Conformers (calculated, isolated molecules, atoms numbered as in the SMILES, hydrogens last, machine-learned potential, ±0.4 kJ/mol)

CC#CCO/C=C/C(F)F:

conformer,shape,ΔE (kJ/mol)
1,C3-C4-O5-C6 -71°; C4-O5-C6-C7 2°; C6-C7-C8-F9 121°,0.0
2,C3-C4-O5-C6 -180°; C4-O5-C6-C7 0°; C6-C7-C8-F9 122°,2.5
3,C3-C4-O5-C6 -73°; C4-O5-C6-C7 3°; C6-C7-C8-F9 121°,4.6
4,C3-C4-O5-C6 71°; C4-O5-C6-C7 -1°; C6-C7-C8-F9 5°,5.1
5,C3-C4-O5-C6 180°; C4-O5-C6-C7 1°; C6-C7-C8-F9 5°,7.1

NCc1cccc(C(=O)OCC2CC2)c1:

conformer,shape,ΔE (kJ/mol)
1,H16-N1-C2-C3 177°; N1-C2-C3-C4 -48°; C6-C7-C8-O9 -180°; C7-C8-O10-C11 -180°; C8-O10-C11-C12 95°,0.0
2,H16-N1-C2-C3 -67°; N1-C2-C3-C4 -43°; C6-C7-C8-O9 179°; C7-C8-O10-C11 179°; C8-O10-C11-C12 -78°,0.0
3,H16-N1-C2-C3 -176°; N1-C2-C3-C4 42°; C6-C7-C8-O9 -179°; C7-C8-O10-C11 -179°; C8-O10-C11-C12 -179°,0.4
4,H16-N1-C2-C3 59°; N1-C2-C3-C4 91°; C6-C7-C8-O9 -178°; C7-C8-O10-C11 180°; C8-O10-C11-C12 -179°,1.4
5,H16-N1-C2-C3 58°; N1-C2-C3-C4 -89°; C6-C7-C8-O9 0°; C7-C8-O10-C11 180°; C8-O10-C11-C12 -179°,1.5

CS[C@@]1(O)CC[C@@H](/N=N/c2ncn[nH]2)[C@H]1C(=O)O:

conformer,shape,ΔE (kJ/mol)
1,C1-S2-C3-O4 58°; S2-C3-O4-H22 54°; C6-C7-N8-N9 136°; N8-N9-C10-N11 -179°; C7-C15-C16-O17 39°,0.0
2,C1-S2-C3-O4 -52°; S2-C3-O4-H22 -64°; C6-C7-N8-N9 -109°; N8-N9-C10-N11 -175°; C7-C15-C16-O17 -6°,6.2
3,C1-S2-C3-O4 -68°; S2-C3-O4-H22 -47°; C6-C7-N8-N9 -109°; N8-N9-C10-N11 179°; C7-C15-C16-O17 49°,7.9
4,C1-S2-C3-O4 58°; S2-C3-O4-H22 54°; C6-C7-N8-N9 -108°; N8-N9-C10-N11 2°; C7-C15-C16-O17 55°,11.9
5,C1-S2-C3-O4 60°; S2-C3-O4-H22 54°; C6-C7-N8-N9 -119°; N8-N9-C10-N11 -6°; C7-C15-C16-O17 -128°,12.8